Geometry (calculated, isolated molecules, Å, at the energy minimum)

**C[Si](C)(C)[C@H]1CC[C@H]2CCCC[C@H]2CN1, C13H27NSi**

42
C[Si](C)(C)[C@H]1CC[C@H]2CCCC[C@H]2CN1 C13H27NSi
H -2.24 -0.41 -3.52
H -0.85 0.66 4.64
C -1.19 -0.72 -0.24
H -2.40 0.59 -1.36
Si 0.64 -0.02 2.78
C 0.66 1.48 0.33
H 1.39 0.73 0.04
C -1.80 -0.97 -2.69
H 1.88 -1.57 1.27
H 1.57 1.01 -2.86
H 1.77 -2.22 2.90
H -2.55 -1.69 -2.36
H 0.37 -2.30 1.83
C 2.12 0.96 3.35
C -0.40 1.00 -1.98
C 0.84 0.27 -2.52
H -0.07 -0.88 5.00
H 1.25 2.28 0.80
C -1.49 0.01 -1.55
H 0.62 2.77 -1.38
H -1.43 -0.81 3.87
H 1.32 -0.30 -1.72
H -0.82 1.56 -2.83
C -0.54 -0.29 4.21
H -0.14 -2.31 -2.40
H -0.73 1.79 1.92
C 0.49 -0.69 -3.65
C -0.56 -1.69 -3.19
N -1.40 0.09 0.96
H 0.09 -0.12 -4.50
H 2.63 0.46 4.18
H -0.94 2.57 -0.61
H -0.17 -1.10 -0.22
C -0.27 0.93 1.42
H 2.85 1.10 2.55
H 1.39 -1.20 -4.00
C 1.22 -1.68 2.13
H -2.22 0.67 0.81
H 1.82 1.95 3.71
C -0.04 2.03 -0.91
H -0.83 -2.37 -4.01
H -1.84 -1.59 -0.17

Rotational constants (GHz): 1.003, 0.302, 0.290

**C[Si](C)(C)[C@H]1CC[C@H]2CCCC[C@@H]2CN1, C13H27NSi**

42
C[Si](C)(C)[C@H]1CC[C@H]2CCCC[C@@H]2CN1 C13H27NSi
H -0.75 1.96 -0.80
H -3.87 0.38 1.63
H 0.98 -0.37 -1.63
H 1.79 0.89 1.86
H 1.66 -0.63 0.96
H 3.48 2.80 -1.57
C 0.85 0.71 -1.49
C -0.65 1.02 -1.36
H -4.10 -0.66 3.04
H -2.10 -2.94 3.66
H -3.92 -3.20 1.19
H 3.23 1.78 -3.81
C -1.36 -2.42 3.04
C 1.63 1.14 -0.24
H -0.25 0.22 2.35
Si -2.21 -1.48 1.66
H 1.17 2.49 -2.64
H -0.79 -1.76 3.69
H -2.54 -3.39 0.12
C 3.64 1.73 -1.69
H -1.06 1.21 -2.35
H 3.67 1.35 0.44
H 3.11 0.18 -3.08
C 1.27 0.40 1.04
H -3.73 -2.13 -0.19
C -0.90 -0.64 0.60
C 3.14 0.99 -0.45
H -2.79 0.53 3.01
H 3.38 -0.07 -0.55
H 0.85 1.06 -3.61
H -1.67 -0.88 -1.39
H 4.72 1.58 -1.81
C -1.50 -0.05 -0.69
N -0.16 0.38 1.35
H -0.20 -1.44 0.30
C -3.35 -0.19 2.40
C 1.39 1.42 -2.73
H -2.49 0.38 -0.49
H 1.41 2.21 -0.09
C -3.19 -2.66 0.60
H -0.68 -3.16 2.63
C 2.89 1.24 -2.92

Rotational constants (GHz): 1.185, 0.259, 0.238

**N#CCCO/C=C/B(O)O, C5H8BNO3**

18
N#CCCO/C=C/B(O)O C5H8BNO3
C 1.19 -0.74 0.35
N 4.26 -2.14 -0.35
H -4.00 2.25 -0.31
H -0.27 0.54 -1.26
O 0.12 -0.45 1.23
O -3.26 1.76 0.04
H 2.53 -0.96 2.01
H 0.83 -1.31 -0.51
C -0.90 0.26 0.72
C 3.36 -1.88 0.33
H 1.74 -2.45 1.52
O -2.55 2.01 -2.17
H 1.64 0.19 -0.02
C 2.20 -1.54 1.15
C -1.04 0.72 -0.53
H -1.66 0.43 1.47
B -2.32 1.52 -0.91
H -1.85 1.81 -2.79

Rotational constants (GHz): 3.820, 0.424, 0.383

**C=C[C@@H]1CC[C@H](C#N)CC1, C9H13N**

23
C=C[C@@H]1CC[C@H](C#N)CC1 C9H13N
H 0.47 1.73 0.06
C -0.85 0.79 1.47
C 0.32 -1.42 1.18
H -1.29 -0.57 -0.91
C -0.47 1.17 0.05
H -1.82 0.29 1.47
C -0.32 -0.06 -0.85
H -1.23 1.84 -0.37
H -0.63 -1.95 1.18
H -0.94 1.67 2.10
H 1.04 0.86 -2.32
C 0.70 -1.03 -0.24
H -1.59 -0.40 -3.27
H 1.69 -0.56 -0.24
N 2.48 1.00 2.39
C 0.16 -0.19 2.08
H 0.77 -1.92 -0.87
H 1.07 -2.10 1.60
C -0.64 0.11 -3.33
C 1.46 0.47 2.27
H -0.18 -0.50 3.07
H -0.30 0.42 -4.31
C 0.08 0.34 -2.23

Rotational constants (GHz): 2.540, 0.803, 0.798

**C=C[C@@H]1CC[C@@H](C#N)CC1, C9H13N**

23
C=C[C@@H]1CC[C@@H](C#N)CC1 C9H13N
C 1.11 0.24 -0.64
C -1.31 -1.18 0.24
C -0.39 -1.77 -0.83
H 0.99 2.69 2.33
H -1.01 -1.56 1.21
H 0.54 0.51 1.41
H 0.81 0.61 -1.62
H 1.42 -1.67 0.32
C -1.24 0.34 0.23
H 0.67 4.19 1.30
C -0.45 -3.23 -0.82
H 2.14 0.57 -0.48
C 1.05 -1.29 -0.64
H -1.61 0.72 -0.73
C 0.20 0.85 0.43
H -0.74 -1.44 -1.82
N -0.49 -4.39 -0.77
C 0.66 3.12 1.39
H -2.34 -1.51 0.07
H 1.69 -1.70 -1.42
H -0.07 2.80 -0.54
C 0.25 2.34 0.38
H -1.88 0.75 1.01

Rotational constants (GHz): 3.951, 0.659, 0.601